Bonds broken and formed (calculated, isolated molecules, 298.15 K, bond dissociation enthalpies in kJ/mol, machine-learned potential, ±2 kJ/mol)

CC(N)=Cc1ccccc1 + chloromethane (CCl) → methane (C) + CC(N)=Cc1ccccc1Cl: ΔH -23.7 kJ/mol
  broken: H-C in CC(N)=Cc1ccccc1 458.5, C-Cl in chloromethane (CCl) 349.7
  formed: H-C in methane (C) 438.0, C-Cl in CC(N)=Cc1ccccc1Cl 393.9